Conformers, computed (gas phase, atoms numbered as in the SMILES, hydrogens last, machine-learned potential, ±0.4 kJ/mol):

C=C[C@H](Cc1ccccc1)SC#N:

conformer: shape, relative energy (kJ/mol)
1: C1-C2-C3-C4 -118°; C2-C3-C4-C5 178°; C3-C4-C5-C6 107°; C2-C3-S11-C12 70°, 0.0
2: C1-C2-C3-C4 12°; C2-C3-C4-C5 176°; C3-C4-C5-C6 -72°; C2-C3-S11-C12 68°, 0.3
3: C1-C2-C3-C4 -126°; C2-C3-C4-C5 69°; C3-C4-C5-C6 -96°; C2-C3-S11-C12 179°, 1.9
4: C1-C2-C3-C4 -130°; C2-C3-C4-C5 67°; C3-C4-C5-C6 -100°; C2-C3-S11-C12 -61°, 2.0
5: C1-C2-C3-C4 -116°; C2-C3-C4-C5 66°; C3-C4-C5-C6 -94°; C2-C3-S11-C12 65°, 2.1

CC(=O)/C=C/[C@H](O)CC(C)=O:

1: C1-C2-C4-C5 177°; C4-C5-C6-O7 0°; C5-C6-O7-H18 175°; C5-C6-C8-C9 -176°; C6-C8-C9-C10 173°; hydrogen bond O7-H···O11 2.07 Å, 0.0
2: C1-C2-C4-C5 1°; C4-C5-C6-O7 4°; C5-C6-O7-H18 173°; C5-C6-C8-C9 -178°; C6-C8-C9-C10 178°; hydrogen bond O7-H···O11 2.10 Å, 2.7
3: C1-C2-C4-C5 -180°; C4-C5-C6-O7 1°; C5-C6-O7-H18 -74°; C5-C6-C8-C9 67°; C6-C8-C9-C10 -154°; hydrogen bond O7-H···O11 1.96 Å, 4.8
4: C1-C2-C4-C5 1°; C4-C5-C6-O7 142°; C5-C6-O7-H18 -72°; C5-C6-C8-C9 64°; C6-C8-C9-C10 -158°; hydrogen bond O7-H···O11 2.00 Å, 6.3
5: C1-C2-C4-C5 -172°; C4-C5-C6-O7 -130°; C5-C6-O7-H18 177°; C5-C6-C8-C9 -180°; C6-C8-C9-C10 174°; hydrogen bond O7-H···O11 2.08 Å, 7.7

CC(=O)/C=C\[C@H](O)CC(C)=O:

1: C1-C2-C4-C5 165°; C4-C5-C6-O7 -157°; C5-C6-O7-H18 178°; C5-C6-C8-C9 -179°; C6-C8-C9-C10 165°; hydrogen bond O7-H···O11 2.04 Å, 0.0
2: C1-C2-C4-C5 168°; C4-C5-C6-O7 -154°; C5-C6-O7-H18 -68°; C5-C6-C8-C9 62°; C6-C8-C9-C10 -168°; hydrogen bond O7-H···O11 2.07 Å, 3.4
3: C1-C2-C4-C5 -161°; C4-C5-C6-O7 -71°; C5-C6-O7-H18 69°; C5-C6-C8-C9 62°; C6-C8-C9-C10 94°; hydrogen bond O7-H···O3 1.93 Å, 6.1
4: C1-C2-C4-C5 -163°; C4-C5-C6-O7 -67°; C5-C6-O7-H18 70°; C5-C6-C8-C9 -64°; C6-C8-C9-C10 -178°; hydrogen bond O7-H···O3 1.91 Å, 7.4